# Bond dissociation enthalpies of Oc1ccc(C2CO2)o1, computed (gas phase, 298.15 K, some bonds left out, ±2 kJ/mol)

bond: radicals formed; bond dissociation enthalpy (kJ/mol)
C-O: [OH] + [c]1ccc(C2CO2)o1; 492
O-H: [O]c1ccc(C2CO2)o1 + [H]; 275
C-H: Oc1[c]cc(C2CO2)o1 + [H]; 509
C-H: Oc1c[c]c(C2CO2)o1 + [H]; 500
C-H: Oc1ccc([C]2CO2)o1 + [H]; 403
C-H: Oc1ccc(C2[CH]O2)o1 + [H]; 430